Calculated reaction enthalpies from bond strengths (isolated molecules, 298.15 K, bond dissociation enthalpies in kJ/mol, ±2 kJ/mol)

CCC1CC1c1ccc(C)cc1 + hydrogen chloride (Cl) -> chloromethane (CCl) + Cc1ccc(C2CC2C)cc1; broken C-C in CCC1CC1c1ccc(C)cc1 362.1, Cl-H in hydrogen chloride (Cl) 431.1; formed C-Cl in chloromethane (CCl) 349.7, C-H in Cc1ccc(C2CC2C)cc1 406.5; ΔH 793.2 - 756.2 = 37.0 kJ/mol

dimethylaminocyclopropane (CN(C)C1CC1) + hydrogen ([H][H]) -> methane (C) + CNC1CC1; broken C-N in dimethylaminocyclopropane (CN(C)C1CC1) 319.3, H-H in hydrogen ([H][H]) 435.4; formed C-H in methane (C) 438.0, N-H in CNC1CC1 382.6; ΔH 754.7 - 820.6 = -65.9 kJ/mol

COC(=O)C1CC1CCl + water (O) -> COC(=O)C1CC1CO + hydrogen chloride (Cl); broken C-Cl in COC(=O)C1CC1CCl 341.5, O-H in water (O) 496.4; formed C-O in COC(=O)C1CC1CO 382.8, Cl-H in hydrogen chloride (Cl) 431.1; ΔH 837.9 - 813.9 = 24.0 kJ/mol